**Isomers (computed, gas phase, 298.15 K, ±0.3 kcal/mol)**

**C13H16ClNO**

| isomer | enthalpy above the lowest of these (kcal/mol) |
| --- | --- |
| C=C[C@H](COC)N/C=C\c1ccc(Cl)cc1 | 0.0 |
| C=C[C@H](COC)N/C=C/c1ccc(Cl)cc1 | 0.0 |

**C10H15NS**

| isomer | enthalpy above the lowest of these (kcal/mol) |
| --- | --- |
| C[C@H]1[C@H](C#N)[C@H]2S[C@@H](C)CC[C@@H]12 | 2.2 |
| C[C@H]1[C@H](C#N)[C@H]2S[C@H](C)CC[C@@H]12 | 0.0 |
| C[C@H]1[C@@H](C#N)[C@H]2S[C@@H](C)CC[C@H]12 | 5.1 |
| C[C@H]1[C@H](C#N)[C@@H]2S[C@@H](C)CC[C@@H]12 | 8.5 |

**C19H26N2O**

| isomer | enthalpy above the lowest of these (kcal/mol) |
| --- | --- |
| O=C(C[C@H]1CCC[C@@H]2CC[C@H]2C1)[C@H]1CCCc2cncnc21 | 0.7 |
| O=C(C[C@H]1CCC[C@H]2CC[C@@H]2C1)[C@H]1CCCc2cncnc21 | 0.6 |
| O=C(C[C@H]1CCC[C@@H]2CC[C@H]2C1)[C@@H]1CCCc2cncnc21 | 0.4 |
| O=C(C[C@H]1CCC[C@H]2CC[C@@H]2C1)[C@@H]1CCCc2cncnc21 | 0.0 |

**C8H14BrClN2O3**

| isomer | enthalpy above the lowest of these (kcal/mol) |
| --- | --- |
| CC(=O)[C@]1(Cl)OCC[C@@H](N)[C@H](N)[C@]1(O)Br | 0.0 |
| CC(=O)[C@]1(Cl)OCC[C@H](N)[C@@H](N)[C@]1(O)Br | 3.7 |
| CC(=O)[C@]1(Cl)OCC[C@H](N)[C@@H](N)[C@@]1(O)Br | 3.2 |
| CC(=O)[C@]1(Cl)OCC[C@H](N)[C@H](N)[C@]1(O)Br | 0.8 |